Computed deprotonation enthalpies (gas phase, 298.15 K, ±0.6 kcal/mol):

**C=Cc1cccnc1C(N)=O**

ion formed,atom,deprotonation enthalpy (kcal/mol)
C=Cc1cccnc1C([NH-])=O,N,359.3

**CC(=O)NCC=Cc1cccc(C)c1**

ion formed,atom,deprotonation enthalpy (kcal/mol)
CC(=O)[N-]CC=Cc1cccc(C)c1,N,355.4
[CH2-]C(=O)NCC=Cc1cccc(C)c1,C,373.1